Vibrations, computed (gas phase, harmonic)

C[C@H]1C[C@H](OCO[C@H]2CC[C@H]3CNCC[C@@H]3C2)[C@@H](S[C@@H]2CCN2)C1, C19H34N2O2S:

Harmonic vibrations (cm^-1): 12, 21, 30, 39, 46, 56, 77, 80, 92, 112, 131, 149, 155, 178, 198, 228, 257, 269, 286, 292, 306, 319, 337, 351, 372, 393, 404, 405, 423, 441, 461, 495, 509, 526, 534, 566, 592, 656, 662, 710, 725, 752, 783, 788, 810, 835, 846, 854, 881, 886, 908, 918, 921, 928, 936, 943, 952, 976, 981, 988, 995, 996, 1019, 1024, 1030, 1046, 1061, 1072, 1078, 1078, 1088, 1094, 1115, 1120, 1129, 1138, 1144, 1150, 1166, 1167, 1171, 1175, 1183, 1200, 1207, 1210, 1218, 1229, 1237, 1241, 1246, 1258, 1266, 1274, 1280, 1287, 1302, 1309, 1310, 1326, 1328, 1330, 1334, 1343, 1347, 1354, 1362, 1364, 1376, 1384, 1389, 1391, 1399, 1402, 1407, 1411, 1416, 1419, 1424, 1444, 1475, 1478, 1485, 1488, 1492, 1493, 1496, 1501, 1504, 1507, 1513, 1521, 1522, 1532, 2936, 2954, 2984, 3016, 3020, 3022, 3024, 3027, 3027, 3028, 3031, 3037, 3037, 3041, 3046, 3049, 3050, 3055, 3068, 3072, 3072, 3075, 3080, 3088, 3092, 3092, 3098, 3098, 3103, 3109, 3111, 3151, 3520, 3545
Zero-point energy: 328.5 kcal/mol
Entropy at 298.15 K (vibrations below 60 cm^-1 counted as 60): 682.9 J/(mol K)
Rotational constants (GHz): 0.328, 0.120, 0.100

C[C@H]1C[C@H](OCO[C@@H]2CC[C@H]3CNCC[C@H]3C2)[C@@H](S[C@@H]2CCN2)C1, C19H34N2O2S:

Harmonic vibrations (cm^-1): 6, 19, 25, 34, 48, 62, 71, 91, 116, 145, 150, 160, 171, 189, 212, 230, 242, 258, 266, 270, 301, 318, 328, 344, 366, 388, 402, 409, 425, 449, 467, 478, 493, 525, 541, 597, 623, 638, 661, 685, 709, 760, 782, 793, 812, 828, 849, 858, 872, 882, 902, 921, 922, 926, 936, 939, 948, 953, 979, 984, 988, 1011, 1018, 1022, 1027, 1039, 1052, 1065, 1072, 1073, 1081, 1090, 1093, 1108, 1115, 1140, 1142, 1149, 1154, 1160, 1167, 1173, 1178, 1180, 1203, 1206, 1226, 1234, 1244, 1258, 1261, 1264, 1267, 1277, 1278, 1287, 1294, 1300, 1318, 1324, 1325, 1328, 1333, 1343, 1348, 1348, 1360, 1361, 1363, 1380, 1391, 1393, 1398, 1399, 1403, 1405, 1414, 1417, 1419, 1459, 1476, 1481, 1484, 1485, 1486, 1492, 1498, 1498, 1503, 1503, 1507, 1509, 1523, 1530, 2983, 2995, 2997, 3003, 3014, 3016, 3019, 3020, 3020, 3022, 3024, 3025, 3026, 3030, 3032, 3050, 3062, 3065, 3070, 3071, 3076, 3082, 3084, 3087, 3089, 3092, 3092, 3096, 3100, 3107, 3109, 3150, 3516, 3544
Zero-point energy: 328.3 kcal/mol
Entropy at 298.15 K (vibrations below 60 cm^-1 counted as 60): 677.7 J/(mol K)
Rotational constants (GHz): 0.307, 0.122, 0.098

C[C@H]1C[C@@H](OCO[C@H]2CC[C@@H]3CNCC[C@H]3C2)[C@H](S[C@@H]2CCN2)C1, C19H34N2O2S:

Harmonic vibrations (cm^-1): 4, 18, 34, 41, 51, 65, 68, 85, 104, 109, 116, 147, 169, 177, 220, 226, 242, 254, 268, 274, 291, 326, 335, 350, 362, 376, 399, 428, 431, 437, 479, 498, 510, 512, 519, 541, 626, 629, 648, 671, 705, 745, 757, 773, 811, 858, 865, 870, 890, 902, 917, 919, 920, 931, 942, 952, 956, 965, 976, 991, 995, 1015, 1020, 1022, 1029, 1058, 1063, 1064, 1074, 1084, 1089, 1092, 1120, 1125, 1129, 1142, 1145, 1150, 1152, 1160, 1170, 1175, 1182, 1185, 1207, 1207, 1218, 1240, 1246, 1254, 1266, 1267, 1269, 1272, 1278, 1282, 1296, 1302, 1311, 1313, 1326, 1329, 1332, 1342, 1346, 1355, 1357, 1358, 1366, 1374, 1377, 1393, 1397, 1398, 1408, 1416, 1417, 1423, 1423, 1442, 1477, 1485, 1486, 1488, 1493, 1493, 1502, 1504, 1508, 1508, 1512, 1519, 1522, 1522, 2937, 2956, 2990, 3010, 3012, 3018, 3026, 3026, 3028, 3028, 3031, 3038, 3038, 3039, 3042, 3044, 3049, 3064, 3067, 3070, 3077, 3082, 3086, 3091, 3094, 3096, 3101, 3104, 3106, 3109, 3111, 3147, 3528, 3544
Zero-point energy: 328.4 kcal/mol
Entropy at 298.15 K (vibrations below 60 cm^-1 counted as 60): 683.8 J/(mol K)
Rotational constants (GHz): 0.418, 0.113, 0.097

NN[C@H]1CN[C@]2(OC(=O)[C@H]3CCCCNC3)CCC[C@@H]2C1, C15H28N4O2:

Harmonic vibrations (cm^-1): 10, 26, 49, 66, 79, 92, 110, 133, 141, 162, 174, 181, 206, 238, 260, 280, 298, 305, 326, 343, 352, 362, 393, 408, 440, 466, 485, 517, 525, 529, 623, 654, 679, 694, 720, 735, 780, 787, 795, 808, 826, 836, 863, 875, 886, 899, 920, 931, 938, 953, 962, 964, 984, 1004, 1019, 1043, 1048, 1050, 1079, 1086, 1099, 1100, 1112, 1132, 1157, 1160, 1170, 1191, 1198, 1202, 1207, 1215, 1227, 1242, 1253, 1262, 1270, 1274, 1294, 1303, 1306, 1309, 1320, 1327, 1335, 1337, 1341, 1350, 1362, 1373, 1375, 1378, 1382, 1399, 1404, 1414, 1420, 1426, 1486, 1488, 1489, 1490, 1494, 1497, 1504, 1505, 1508, 1511, 1516, 1523, 1526, 1672, 1764, 2939, 2959, 2974, 2998, 3034, 3035, 3039, 3046, 3055, 3060, 3061, 3065, 3068, 3076, 3078, 3080, 3083, 3083, 3089, 3105, 3106, 3123, 3137, 3440, 3466, 3561, 3565, 3583
Zero-point energy: 277.2 kcal/mol
Entropy at 298.15 K (vibrations below 60 cm^-1 counted as 60): 611.1 J/(mol K)
Rotational constants (GHz): 0.484, 0.181, 0.145